Calculated conformers (gas phase, atoms numbered as in the SMILES, hydrogens last, machine-learned potential, ±0.1 kcal/mol)

CCO[C@H]1CCC[C@H](C(F)F)C1:

| conformer | shape | relative energy (kcal/mol) |
| --- | --- | --- |
| 1 | C1-C2-O3-C4 -171°; C2-O3-C4-C5 169°; C7-C8-C9-F10 179°; O3 on C4 axial; C9 on C8 equatorial | 0.00 |
| 2 | C1-C2-O3-C4 180°; C2-O3-C4-C5 79°; C7-C8-C9-F10 -65°; O3 on C4 axial; C9 on C8 equatorial | 0.24 |
| 3 | C1-C2-O3-C4 -85°; C2-O3-C4-C5 153°; C7-C8-C9-F10 -65°; O3 on C4 axial; C9 on C8 equatorial | 1.23 |
| 4 | C1-C2-O3-C4 84°; C2-O3-C4-C5 85°; C7-C8-C9-F10 58°; O3 on C4 axial; C9 on C8 equatorial | 1.32 |
| 5 | C1-C2-O3-C4 -174°; C2-O3-C4-C5 172°; C7-C8-C9-F10 179° | 5.18 |

CCO[C@H]1CCC[C@@H](C(F)F)C1:

| conformer | shape | relative energy (kcal/mol) |
| --- | --- | --- |
| 1 | C1-C2-O3-C4 -178°; C2-O3-C4-C5 161°; C7-C8-C9-F10 -59°; O3 on C4 equatorial; C9 on C8 equatorial | 0.00 |
| 2 | C1-C2-O3-C4 178°; C2-O3-C4-C5 161°; C7-C8-C9-F10 177°; O3 on C4 axial; C9 on C8 axial | 0.00 |
| 3 | C1-C2-O3-C4 179°; C2-O3-C4-C5 77°; C7-C8-C9-F10 -59°; O3 on C4 equatorial; C9 on C8 equatorial | 0.09 |
| 4 | C1-C2-O3-C4 85°; C2-O3-C4-C5 85°; C7-C8-C9-F10 -59°; O3 on C4 equatorial; C9 on C8 equatorial | 1.19 |
| 5 | C1-C2-O3-C4 -85°; C2-O3-C4-C5 155°; C7-C8-C9-F10 66°; O3 on C4 equatorial; C9 on C8 equatorial | 1.45 |